# Effects of one substituent (calculated, gas phase, 298.15 K, machine-learned potential, ±2 kJ/mol)

## Addition of bromine to the C=C bond with BrBr

| substituent | molecule | product | reaction enthalpy (kJ/mol) |
| --- | --- | --- | --- |
| cyclopropyl | C=CC(OC(=O)CF)C1CC1 | O=C(CF)OC(C(Br)CBr)C1CC1 | -123 |
| H | C=CCOC(=O)CF | O=C(CF)OCC(Br)CBr | -122 |
| 4-pyridyl | C=CC(OC(=O)CF)c1ccncc1 | O=C(CF)OC(c1ccncc1)C(Br)CBr | -120 |
| 4-cyanophenyl | C=CC(OC(=O)CF)c1ccc(C#N)cc1 | N#Cc1ccc(C(OC(=O)CF)C(Br)CBr)cc1 | -120 |
| 4-methoxyphenyl | C=CC(OC(=O)CF)c1ccc(OC)cc1 | COc1ccc(C(OC(=O)CF)C(Br)CBr)cc1 | -115 |
| fluoro | C=CC(F)OC(=O)CF | O=C(CF)OC(F)C(Br)CBr | -114 |
| carboxy | C=CC(OC(=O)CF)C(=O)O | O=C(CF)OC(C(=O)O)C(Br)CBr | -111 |

## Bond dissociation enthalpy

| substituent | molecule | product | bond dissociation enthalpy (kJ/mol) |
| --- | --- | --- | --- |
| 4-fluorophenyl | Fc1ccc(CCCC2CC2)cc1 | Fc1ccc([CH]CCC2CC2)cc1 + [H] | 369 |
| ethynyl | C#CCCCC1CC1 | C#C[CH]CCC1CC1 + [H] | 374 |
| formyl | O=CCCCC1CC1 | O=C[CH]CCC1CC1 + [H] | 379 |
| mercapto | SCCCC1CC1 | S[CH]CCC1CC1 + [H] | 393 |
| carbamoyl | NC(=O)CCCC1CC1 | NC(=O)[CH]CCC1CC1 + [H] | 394 |
| methoxy | COCCCC1CC1 | CO[CH]CCC1CC1 + [H] | 399 |
| methylsulfinyl | CS(=O)CCCC1CC1 | CS(=O)[CH]CCC1CC1 + [H] | 410 |
| acetoxy | CC(=O)OCCCC1CC1 | CC(=O)O[CH]CCC1CC1 + [H] | 410 |
| methyl | CCCCC1CC1 | C[CH]CCC1CC1 + [H] | 413 |
| ethyl | CCCCCC1CC1 | CC[CH]CCC1CC1 + [H] | 414 |
| tert-butyl | CC(C)(C)CCCC1CC1 | CC(C)(C)[CH]CCC1CC1 + [H] | 416 |
| trifluoromethyl | FC(F)(F)CCCC1CC1 | FC(F)(F)[CH]CCC1CC1 + [H] | 427 |

| substituent | molecule | product | bond dissociation enthalpy (kJ/mol) |
| --- | --- | --- | --- |
| aminomethyl | CCC1CCN(CN)C(=O)C1 | CCC1C[CH]N(CN)C(=O)C1 + [H] | 378 |
| tert-butyl | CCC1CCN(C(C)(C)C)C(=O)C1 | CCC1C[CH]N(C(C)(C)C)C(=O)C1 + [H] | 378 |
| phenyl | CCC1CCN(c2ccccc2)C(=O)C1 | CCC1C[CH]N(c2ccccc2)C(=O)C1 + [H] | 380 |
| amino | CCC1CCN(N)C(=O)C1 | CCC1C[CH]N(N)C(=O)C1 + [H] | 383 |
| hydroxy | CCC1CCN(O)C(=O)C1 | CCC1C[CH]N(O)C(=O)C1 + [H] | 383 |
| mercapto | CCC1CCN(S)C(=O)C1 | CCC1C[CH]N(S)C(=O)C1 + [H] | 385 |
| chloro | CCC1CCN(Cl)C(=O)C1 | CCC1C[CH]N(Cl)C(=O)C1 + [H] | 390 |
| ethynyl | C#CN1CCC(CC)CC1=O | C#CN1[CH]CC(CC)CC1=O + [H] | 390 |
| trifluoromethyl | CCC1CCN(C(F)(F)F)C(=O)C1 | CCC1C[CH]N(C(F)(F)F)C(=O)C1 + [H] | 392 |
| carbamoyl | CCC1CCN(C(N)=O)C(=O)C1 | CCC1C[CH]N(C(N)=O)C(=O)C1 + [H] | 393 |
| acetyl | CCC1CCN(C(C)=O)C(=O)C1 | CCC1C[CH]N(C(C)=O)C(=O)C1 + [H] | 393 |
| nitro | CCC1CCN([N+](=O)[O-])C(=O)C1 | CCC1C[CH]N([N+](=O)[O-])C(=O)C1 + [H] | 399 |